Computed proton affinities (isolated molecules, 298.15 K, from a machine-learned potential, ±2 kJ/mol):

CN(C)COC(=O)c1cccc(N)c1

| ion formed | atom | proton affinity (kJ/mol) |
| --- | --- | --- |
| C[NH+](C)COC(=O)c1cccc(N)c1 | N | 961 |
| CN(C)COC(=O)c1cccc([NH3+])c1 | N | 879 |

COC(=O)CC(N)=S

| ion formed | atom | proton affinity (kJ/mol) |
| --- | --- | --- |
| COC(=O)CC(N)=[SH+] | S | 896 |
| COC(=[OH+])CC(N)=S | O | 876 |
| C[OH+]C(=O)CC(N)=S | O | 735 |

CC(C)(C)N1CC(S(C)(=O)=O)CC1=O

| ion formed | atom | proton affinity (kJ/mol) |
| --- | --- | --- |
| CC(C)(C)N1CC(S(C)(=O)=O)CC1=[OH+] | O | 907 |
| CC(C)(C)N1CC(S(C)(=O)=[OH+])CC1=O | O | 809 |